**Deprotonation enthalpies (calculated, gas phase, 298.15 K, machine-learned potential, ±0.6 kcal/mol)**

CC(C)(CBr)c1cnccc1NC(=O)NC1CCCC1:

ion formed: atom | deprotonation enthalpy (kcal/mol)
CC(C)(CBr)c1cnccc1[N-]C(=O)NC1CCCC1: N | 330.0
CC(C)(CBr)c1cnccc1NC(=O)[N-]C1CCCC1: N | 340.3

CC(C)(CC#N)C12CCCC1SCN2:

CC(C)([CH-]C#N)C12CCCC1SCN2: C | 364.6